**Tautomers, calculated (gas phase, 298.15 K, machine-learned potential, ±0.016 eV)**

| tautomer A | tautomer B | ΔH (A to B) (eV) | ΔG (A to B) (eV) | B at equilibrium (%) |
| --- | --- | --- | --- | --- |
| OC=C1CCN(F)C1 | O=CC1CCN(F)C1 | -0.338 | -0.343 | >99 |
| OCCC1=C(S)CCC1 | OCCC1CCC=C1S | 0.151 | 0.174 | <1 |
| OCCC1CCCC1=S | OCCC1CCC=C1S | 0.105 | 0.082 | 4 |
| CC(=NO)C(C)C | CC(C)C(C)N=O | 0.764 | 0.757 | <1 |
| N=C1CCCS1(=O)=O | NC1=CCCS1(=O)=O | -0.072 | -0.072 | 94 |
| CC(O)=CC=CC=O | CC(=O)C=CCC=O | -0.110 | -0.132 | >99 |
| C=C(O)C=CC=CO | CC(=O)C=CCC=O | -0.562 | -0.602 | >99 |
| CC(=O)CC=CC=O | CC(=O)C=CCC=O | 0.070 | 0.081 | 4 |
| C=C(O)C=CCC=O | CC(=O)C=CCC=O | -0.452 | -0.465 | >99 |
| NC(O)=C1CCC1 | NC(=O)C1CCC1 (carbamoylcyclobutane) | -1.094 | -1.088 | >99 |
| N=C(O)C1CCC1 | NC(=O)C1CCC1 (carbamoylcyclobutane) | -0.485 | -0.520 | >99 |